# Calculated bond dissociation enthalpies (gas phase, 298.15 K, some bonds left out, ±3 kJ/mol)

## O=C(CC1CCCCC(CC2CCCCN2)SC1)c1ccco1

| bond | radicals formed | bond dissociation enthalpy (kJ/mol) |
| --- | --- | --- |
| C-C | [CH2]C(=O)c1ccco1 + [CH]1CCCCC(CC2CCCCN2)SC1 | 330.3 |
| C-C | O=C(CC1CCCC[CH]SC1)c1ccco1 + [CH2]C1CCCCN1 | 336.0 |
| C-C | [CH2]C1CCCCC(CC(=O)c2ccco2)CS1 + [CH]1CCCCN1 | 343.1 |
| C-C | O=[C]c1ccco1 + [CH2]C1CCCCC(CC2CCCCN2)SC1 | 363.2 |
| C-H | O=C(CC1CCCCC(C[C]2CCCCN2)SC1)c1ccco1 + [H] (hydrogen atom) | 380.8 |
| C-H | O=C(CC1CCCC[C](CC2CCCCN2)SC1)c1ccco1 + [H] (hydrogen atom) | 382.2 |
| C-H | O=C(C[C]1CCCCC(CC2CCCCN2)SC1)c1ccco1 + [H] (hydrogen atom) | 387.4 |
| C-H | O=C(CC1CCCCC(CC2CCC[CH]N2)SC1)c1ccco1 + [H] (hydrogen atom) | 390.3 |
| C-H | O=C(CC1[CH]SC(CC2CCCCN2)CCCC1)c1ccco1 + [H] (hydrogen atom) | 391.9 |
| C-H | O=C(CC1CCC[CH]C(CC2CCCCN2)SC1)c1ccco1 + [H] (hydrogen atom) | 395.2 |
| C-H | O=C(CC1CC[CH]CC(CC2CCCCN2)SC1)c1ccco1 + [H] (hydrogen atom) | 396.8 |
| N-H | O=C(CC1CCCCC(CC2CCCC[N]2)SC1)c1ccco1 + [H] (hydrogen atom) | 398.0 |
| C-H | O=C([CH]C1CCCCC(CC2CCCCN2)SC1)c1ccco1 + [H] (hydrogen atom) | 401.0 |
| C-H | O=C(CC1C[CH]CCC(CC2CCCCN2)SC1)c1ccco1 + [H] (hydrogen atom) | 401.4 |
| C-H | O=C(CC1[CH]CCCC(CC2CCCCN2)SC1)c1ccco1 + [H] (hydrogen atom) | 406.4 |
| C-H | O=C(CC1CCCCC([CH]C2CCCCN2)SC1)c1ccco1 + [H] (hydrogen atom) | 407.1 |
| C-H | O=C(CC1CCCCC(CC2C[CH]CCN2)SC1)c1ccco1 + [H] (hydrogen atom) | 417.2 |
| C-H | O=C(CC1CCCCC(CC2CC[CH]CN2)SC1)c1ccco1 + [H] (hydrogen atom) | 422.7 |
| C-H | O=C(CC1CCCCC(CC2[CH]CCCN2)SC1)c1ccco1 + [H] (hydrogen atom) | 423.8 |
| C-C | O=[C]CC1CCCCC(CC2CCCCN2)SC1 + [c]1ccco1 | 450.2 |
| C-H | O=C(CC1CCCCC(CC2CCCCN2)SC1)c1cc[c]o1 + [H] (hydrogen atom) | 502.7 |
| C-H | O=C(CC1CCCCC(CC2CCCCN2)SC1)c1c[c]co1 + [H] (hydrogen atom) | 505.3 |
| C-H | O=C(CC1CCCCC(CC2CCCCN2)SC1)c1[c]cco1 + [H] (hydrogen atom) | 509.1 |

## O=C(CC1CCCCC1)C1COC2COC21

| bond | radicals formed | bond dissociation enthalpy (kJ/mol) |
| --- | --- | --- |
| C-C | O=[C]CC1CCCCC1 + [CH]1COC2COC12 | 349.9 |
| C-C | [CH2]C(=O)C1COC2COC21 + [CH]1CCCCC1 | 351.6 |
| C-C | O=[C]C1COC2COC12 + [CH2]C1CCCCC1 | 356.0 |
| C-H | O=C([CH]C1CCCCC1)C1COC2COC21 + [H] (hydrogen atom) | 383.6 |
| C-H | O=C(CC1CCCCC1)[C]1COC2COC12 + [H] (hydrogen atom) | 386.8 |
| C-H | O=C(CC1CCCCC1)C1[CH]OC2COC21 + [H] (hydrogen atom) | 394.6 |
| C-H | O=C(CC1CCCCC1)C1COC2[CH]OC21 + [H] (hydrogen atom) | 402.7 |
| C-H | O=C(C[C]1CCCCC1)C1COC2COC21 + [H] (hydrogen atom) | 410.4 |
| C-H | O=C(CC1C[CH]CCC1)C1COC2COC21 + [H] (hydrogen atom) | 414.2 |
| C-H | O=C(CC1CC[CH]CC1)C1COC2COC21 + [H] (hydrogen atom) | 414.3 |
| C-H | O=C(CC1[CH]CCCC1)C1COC2COC21 + [H] (hydrogen atom) | 416.0 |
| C-H | O=C(CC1CCCCC1)C1COC2CO[C]21 + [H] (hydrogen atom) | 423.0 |
| C-H | O=C(CC1CCCCC1)C1CO[C]2COC21 + [H] (hydrogen atom) | 430.2 |

## O=C(CC1CCCOC1)c1cccc2c1NCSC2

| bond | radicals formed | bond dissociation enthalpy (kJ/mol) |
| --- | --- | --- |
| C-H | O=C(CC1CCCOC1)c1cccc2c1NCS[CH]2 + [H] (hydrogen atom) | 338.3 |
| C-H | O=C(CC1CCCOC1)c1cccc2c1N[CH]SC2 + [H] (hydrogen atom) | 350.9 |
| C-C | O=[C]c1cccc2c1NCSC2 + [CH2]C1CCCOC1 | 351.6 |
| C-C | [CH2]C(=O)c1cccc2c1NCSC2 + [CH]1CCCOC1 | 355.4 |
| C-H | O=C([CH]C1CCCOC1)c1cccc2c1NCSC2 + [H] (hydrogen atom) | 385.5 |
| N-H | O=C(CC1CCCOC1)c1cccc2c1[N]CSC2 + [H] (hydrogen atom) | 387.9 |
| C-H | O=C(CC1[CH]OCCC1)c1cccc2c1NCSC2 + [H] (hydrogen atom) | 401.0 |
| C-H | O=C(CC1CC[CH]OC1)c1cccc2c1NCSC2 + [H] (hydrogen atom) | 401.7 |
| C-H | O=C(CC1[CH]CCOC1)c1cccc2c1NCSC2 + [H] (hydrogen atom) | 415.3 |
| C-H | O=C(C[C]1CCCOC1)c1cccc2c1NCSC2 + [H] (hydrogen atom) | 417.1 |
| C-H | O=C(CC1C[CH]COC1)c1cccc2c1NCSC2 + [H] (hydrogen atom) | 420.5 |
| C-C | O=[C]CC1CCCOC1 + [c]1cccc2c1NCSC2 | 428.4 |
| C-H | O=C(CC1CCCOC1)c1[c]ccc2c1NCSC2 + [H] (hydrogen atom) | 463.3 |
| C-H | O=C(CC1CCCOC1)c1cc[c]c2c1NCSC2 + [H] (hydrogen atom) | 468.9 |
| C-H | O=C(CC1CCCOC1)c1c[c]cc2c1NCSC2 + [H] (hydrogen atom) | 477.3 |

## O=C(CC1CCCS1)c1ccccc1

| bond | radicals formed | bond dissociation enthalpy (kJ/mol) |
| --- | --- | --- |
| C-C | [CH2]C(=O)c1ccccc1 + [CH]1CCCS1 | 319.3 |
| C-C | O=[C]c1ccccc1 + [CH2]C1CCCS1 | 350.2 |
| C-H | O=C(C[C]1CCCS1)c1ccccc1 + [H] (hydrogen atom) | 378.0 |
| C-H | O=C([CH]C1CCCS1)c1ccccc1 + [H] (hydrogen atom) | 382.2 |
| C-H | O=C(CC1CC[CH]S1)c1ccccc1 + [H] (hydrogen atom) | 383.0 |
| C-C | O=[C]CC1CCCS1 + [c]1ccccc1 (phenyl radical) | 410.4 |
| C-H | O=C(CC1C[CH]CS1)c1ccccc1 + [H] (hydrogen atom) | 411.4 |
| C-H | O=C(CC1[CH]CCS1)c1ccccc1 + [H] (hydrogen atom) | 413.3 |
| C-H | O=C(CC1CCCS1)c1[c]cccc1 + [H] (hydrogen atom) | 467.7 |
| C-H | O=C(CC1CCCS1)c1c[c]ccc1 + [H] (hydrogen atom) | 471.5 |
| C-H | O=C(CC1CCCS1)c1cc[c]cc1 + [H] (hydrogen atom) | 472.0 |

## O=C(CC1COCOC1C(=NO)[N+](=O)[O-])c1nnon1

| bond | radicals formed | bond dissociation enthalpy (kJ/mol) |
| --- | --- | --- |
| N-O | [N]=C(C1OCOCC1CC(=O)c1nnon1)[N+](=O)[O-] + [OH] (hydroxyl radical) | 264.5 |
| C-H | O=C(CC1COCO[C]1C(=NO)[N+](=O)[O-])c1nnon1 + [H] (hydrogen atom) | 345.2 |
| O-H | [O]N=C(C1OCOCC1CC(=O)c1nnon1)[N+](=O)[O-] + [H] (hydrogen atom) | 350.0 |
| C-C | [CH2]C(=O)c1nnon1 + O=[N+]([O-])C(=NO)C1[CH]COCO1 | 360.3 |
| C-C | O=[C]c1nnon1 + [CH2]C1COCOC1C(=NO)[N+](=O)[O-] | 371.3 |
| C-H | O=C([CH]C1COCOC1C(=NO)[N+](=O)[O-])c1nnon1 + [H] (hydrogen atom) | 384.3 |
| C-H | O=C(CC1CO[CH]OC1C(=NO)[N+](=O)[O-])c1nnon1 + [H] (hydrogen atom) | 410.1 |
| C-H | O=C(CC1[CH]OCOC1C(=NO)[N+](=O)[O-])c1nnon1 + [H] (hydrogen atom) | 411.7 |
| C-C | O=C(CC1[CH]OCOC1)c1nnon1 + O=[N+]([O-])[C]=NO | 412.3 |
| C-H | O=C(C[C]1COCOC1C(=NO)[N+](=O)[O-])c1nnon1 + [H] (hydrogen atom) | 419.8 |
| C-C | O=[C]CC1COCOC1C(=NO)[N+](=O)[O-] + [c]1nnon1 | 438.1 |

## O=C(CC1CSCN1C=NO)c1cccnc1

| bond | radicals formed | bond dissociation enthalpy (kJ/mol) |
| --- | --- | --- |
| N-O | [N]=CN1CSCC1CC(=O)c1cccnc1 + [OH] (hydroxyl radical) | 262.8 |
| C-C | [CH2]C(=O)c1cccnc1 + ON=CN1[CH]CSC1 | 321.7 |
| C-C | O=[C]c1cccnc1 + [CH2]C1CSCN1C=NO | 360.6 |
| C-H | O=C(CC1CS[CH]N1C=NO)c1cccnc1 + [H] (hydrogen atom) | 361.4 |
| O-H | [O]N=CN1CSCC1CC(=O)c1cccnc1 + [H] (hydrogen atom) | 366.6 |
| C-N | O=C(CC1CSC[N]1)c1cccnc1 + [CH]=NO | 376.1 |
| C-H | O=C(C[C]1CSCN1C=NO)c1cccnc1 + [H] (hydrogen atom) | 379.4 |
| C-H | O=C(CC1[CH]SCN1C=NO)c1cccnc1 + [H] (hydrogen atom) | 390.2 |
| C-H | O=C([CH]C1CSCN1C=NO)c1cccnc1 + [H] (hydrogen atom) | 391.6 |
| C-C | O=[C]CC1CSCN1C=NO + [c]1cccnc1 | 412.9 |
| C-H | O=C(CC1CSCN1[C]=NO)c1cccnc1 + [H] (hydrogen atom) | 436.3 |
| C-H | O=C(CC1CSCN1C=NO)c1[c]nccc1 + [H] (hydrogen atom) | 443.6 |
| C-H | O=C(CC1CSCN1C=NO)c1cc[c]nc1 + [H] (hydrogen atom) | 449.1 |
| C-H | O=C(CC1CSCN1C=NO)c1[c]ccnc1 + [H] (hydrogen atom) | 467.1 |
| C-H | O=C(CC1CSCN1C=NO)c1c[c]cnc1 + [H] (hydrogen atom) | 473.5 |

## O=C(CC1NC(O)CCS1)C1CCc2cnccc21

| bond | radicals formed | bond dissociation enthalpy (kJ/mol) |
| --- | --- | --- |
| C-C | O=[C]CC1NC(O)CCS1 + [CH]1CCc2cnccc21 | 301.7 |
| C-C | [CH2]C(=O)C1CCc2cnccc21 + OC1CCS[CH]N1 | 331.7 |
| C-H | O=C(CC1NC(O)CCS1)[C]1CCc2cnccc21 + [H] (hydrogen atom) | 338.4 |
| C-C | O=[C]C1CCc2cnccc21 + [CH2]C1NC(O)CCS1 | 353.2 |
| C-H | O=C(CC1NC(O)CCS1)C1C[CH]c2cnccc21 + [H] (hydrogen atom) | 366.4 |
| C-H | O=C(C[C]1NC(O)CCS1)C1CCc2cnccc21 + [H] (hydrogen atom) | 371.4 |
| C-H | O=C([CH]C1NC(O)CCS1)C1CCc2cnccc21 + [H] (hydrogen atom) | 389.7 |
| C-H | O=C(CC1N[C](O)CCS1)C1CCc2cnccc21 + [H] (hydrogen atom) | 393.0 |
| C-H | O=C(CC1NC(O)C[CH]S1)C1CCc2cnccc21 + [H] (hydrogen atom) | 395.2 |
| C-O | O=C(CC1N[CH]CCS1)C1CCc2cnccc21 + [OH] (hydroxyl radical) | 398.5 |
| C-H | O=C(CC1NC(O)CCS1)C1[CH]Cc2cnccc21 + [H] (hydrogen atom) | 398.8 |
| N-H | O=C(CC1[N]C(O)CCS1)C1CCc2cnccc21 + [H] (hydrogen atom) | 401.9 |
| C-H | O=C(CC1NC(O)[CH]CS1)C1CCc2cnccc21 + [H] (hydrogen atom) | 414.1 |
| O-H | [O]C1CCSC(CC(=O)C2CCc3cnccc32)N1 + [H] (hydrogen atom) | 447.6 |
| C-H | O=C(CC1NC(O)CCS1)C1CCc2[c]nccc21 + [H] (hydrogen atom) | 448.2 |
| C-H | O=C(CC1NC(O)CCS1)C1CCc2cn[c]cc21 + [H] (hydrogen atom) | 449.2 |
| C-H | O=C(CC1NC(O)CCS1)C1CCc2cnc[c]c21 + [H] (hydrogen atom) | 471.5 |